Geometry (computed, isolated molecules, Å, at the energy minimum):

24
C12H11N
C 1.174 0.530 -0.285
H -0.927 2.900 -0.685
H 0.128 -3.241 -0.501
H -1.610 2.476 2.267
H 0.027 2.598 1.636
H -2.541 2.713 -0.036
H 3.168 -0.213 -0.512
H 1.478 1.567 -0.233
C 0.408 -2.199 -0.438
C -1.006 2.900 1.466
C 3.611 -3.666 -0.821
C -1.392 0.930 -0.048
H -2.445 -2.100 -0.214
H -3.470 0.175 0.044
N -1.902 -1.260 -0.178
C -0.535 -1.188 -0.278
C 2.755 -2.825 -0.681
C -0.180 0.176 -0.198
H 4.364 -4.404 -0.940
C 2.120 -0.462 -0.443
H -1.058 3.986 1.535
C -2.409 0.016 -0.043
C 1.745 -1.824 -0.518
C -1.502 2.412 0.106
SMILES: C#Cc1ccc2c(CC)c[nH]c2c1

26
C12H8F3NO2
C 2.961 1.632 1.851
H 3.075 -0.779 0.380
F -4.456 0.219 -2.686
H -2.674 -1.955 -2.940
C 1.263 0.240 0.994
C 2.022 -0.645 0.192
C -0.759 -1.716 -2.030
H 2.656 2.784 3.606
O 3.432 1.808 0.764
F -4.898 -1.461 -1.421
C 1.373 -1.298 -0.815
H -0.260 -2.409 -2.693
H 4.313 2.839 2.947
C 3.453 2.208 3.140
C -0.659 -0.170 -0.143
C -0.012 -1.074 -1.014
N -0.002 0.484 0.860
O 1.858 0.858 2.079
C -2.098 -1.465 -2.168
F -4.712 0.508 -0.567
C -2.736 -0.559 -1.291
C -2.041 0.079 -0.298
H 3.720 1.403 3.821
H 1.903 -1.986 -1.461
H -2.519 0.772 0.378
C -4.203 -0.316 -1.483
SMILES: CC(=O)Oc1ccc2ccc(C(F)(F)F)cc2n1

16
C5H5ClN2O2S
H 0.368 -2.419 2.146
N 0.745 0.787 0.028
Cl -1.748 -2.294 0.281
O -1.288 -0.589 -2.497
C -0.261 -0.055 -0.175
C -0.437 -1.225 0.566
H -0.864 2.539 -1.407
N -0.854 1.790 -2.085
C 1.537 -0.641 1.775
H 2.273 -0.838 2.540
H 2.433 1.205 1.122
O -2.656 0.681 -0.844
S -1.413 0.395 -1.476
H 0.051 1.685 -2.522
C 1.628 0.497 0.987
C 0.485 -1.519 1.560
SMILES: NS(=O)(=O)c1ncccc1Cl

17
C3H7NO3S3
C -0.653 -1.913 0.701
H 1.272 2.742 -0.346
S -0.190 -2.109 -1.030
O -1.700 0.907 0.281
C -0.163 0.807 -1.907
H -1.083 -0.928 0.867
C 0.583 2.211 0.309
H -1.333 -2.731 0.925
S 0.982 -0.505 -1.425
N 0.533 -2.070 1.590
S -0.913 1.814 -0.591
H 0.394 1.492 -2.550
O 1.162 -1.053 1.847
H -0.998 0.387 -2.466
O 0.811 -3.193 1.976
H 0.276 2.855 1.129
H 1.019 1.289 0.690
SMILES: C[S@](=O)CSSC[N+](=O)[O-]